Enthalpies of isomers (calculated, isolated molecules, 298.15 K, from a machine-learned potential, ±0.013 eV)

C12H14S:

isomer	relative enthalpy (eV)
C=C(/C=C/c1cccs1)C1CCC1	0.000
C=C(/C=C\c1cccs1)C1CCC1	0.266

C9H7N5O2S:

isomer	relative enthalpy (eV)
O=C(OC/C=C/c1ncccn1)c1nnns1	0.000
O=C(OC/C=C\c1ncccn1)c1nnns1	0.020

C10H15F3N6O2S:

isomer	relative enthalpy (eV)
CS[C@@H](N)/C(=C/C(F)(F)F)N(CNO)c1nncnc1CO	0.000
CS[C@@H](N)/C(=C\C(F)(F)F)N(CNO)c1nncnc1CO	0.018

C5H9BrO2:

isomer	relative enthalpy (eV)
CCC(=O)C[C@@H](O)Br	0.000
OCC/C=C(\O)CBr	0.688
OCCC/C(O)=C/Br	0.731
C=C[C@@](O)(CBr)OC	1.039
COCC/C(O)=C/Br	1.183

C10H17ClNO2PS:

isomer	relative enthalpy (eV)
CP(C)[C@@H]1CC[C@@H]2CS[C@@H]([N+](=O)[O-])[C@H]2[C@@H]1Cl	0.000
CP(C)[C@@H]1CC[C@@H]2CS[C@@H]([N+](=O)[O-])[C@@H]2[C@H]1Cl	0.014
CP(C)[C@@H]1CC[C@@H]2CS[C@@H]([N+](=O)[O-])[C@H]2[C@H]1Cl	0.099
CP(C)[C@@H]1CC[C@@H]2CS[C@H]([N+](=O)[O-])[C@@H]2[C@H]1Cl	0.193

C18H26N2O4:

isomer	relative enthalpy (eV)
CCO[C@@H]1C[C@@H](C=O)C[C@](N)([C@@H](O)c2ccc3c(c2)CNCO3)C1	0.000
CCO[C@@H]1C[C@@H](C=O)C[C@@](N)([C@@H](O)c2ccc3c(c2)CNCO3)C1	0.068
CCO[C@@H]1C[C@@H](C=O)C[C@](N)([C@H](O)c2ccc3c(c2)CNCO3)C1	0.144